Deprotonation enthalpies, computed (gas phase, 298.15 K, from a machine-learned potential, ±2 kJ/mol)

C=NOC(=O)CS

| ion formed | atom | deprotonation enthalpy (kJ/mol) |
| --- | --- | --- |
| C=NOC(=O)C[S-] | S | 1441 |
| C=NOC(=O)[CH-]S | C | 1483 |

C=NOC(=O)CS(C)=O

| ion formed | atom | deprotonation enthalpy (kJ/mol) |
| --- | --- | --- |
| C=NOC(=O)[CH-]S(C)=O | C | 1444 |
| C=NOC(=O)CS([CH2-])=O | C | 1527 |

C=NOC(=O)C[N+](=O)[O-]

| ion formed | atom | deprotonation enthalpy (kJ/mol) |
| --- | --- | --- |
| C=NOC(=O)[CH-][N+](=O)[O-] | C | 1396 |

C=NOC(=O)C[Si](C)(C)C

| ion formed | atom | deprotonation enthalpy (kJ/mol) |
| --- | --- | --- |
| C=NOC(=O)[CH-][Si](C)(C)C | C | 1488 |

C=NOC(=O)Cc1ccc(C#N)cc1

| ion formed | atom | deprotonation enthalpy (kJ/mol) |
| --- | --- | --- |
| C=NOC(=O)[CH-]c1ccc(C#N)cc1 | C | 1400 |

C=NOC(=O)Cc1ccc(C(F)(F)F)cc1

| ion formed | atom | deprotonation enthalpy (kJ/mol) |
| --- | --- | --- |
| C=NOC(=O)[CH-]c1ccc(C(F)(F)F)cc1 | C | 1417 |

C=NOC(=O)Cc1ccc(C)cc1

| ion formed | atom | deprotonation enthalpy (kJ/mol) |
| --- | --- | --- |
| C=NOC(=O)[CH-]c1ccc(C)cc1 | C | 1462 |

C=NOC(=O)Cc1ccc(Cl)cc1

| ion formed | atom | deprotonation enthalpy (kJ/mol) |
| --- | --- | --- |
| C=NOC(=O)[CH-]c1ccc(Cl)cc1 | C | 1437 |

C=NOC(=O)Cc1ccc(F)cc1

| ion formed | atom | deprotonation enthalpy (kJ/mol) |
| --- | --- | --- |
| C=NOC(=O)[CH-]c1ccc(F)cc1 | C | 1449 |

C=NOC(=O)Cc1ccc(OC)cc1

| ion formed | atom | deprotonation enthalpy (kJ/mol) |
| --- | --- | --- |
| C=NOC(=O)[CH-]c1ccc(OC)cc1 | C | 1466 |

C=NOC(=O)Cc1ccc([N+](=O)[O-])cc1

| ion formed | atom | deprotonation enthalpy (kJ/mol) |
| --- | --- | --- |
| C=NOC(=O)[CH-]c1ccc([N+](=O)[O-])cc1 | C | 1386 |

C=NOC(=O)Cc1ccco1

| ion formed | atom | deprotonation enthalpy (kJ/mol) |
| --- | --- | --- |
| C=NOC(=O)[CH-]c1ccco1 | C | 1453 |